Isomers (calculated, isolated molecules, 298.15 K)

C15H14N2O (±0.3 kcal/mol)

{"isomer": "C=CO[C@H](/C=C/c1ccncc1)c1ccncc1", "relative_enthalpy_kcal_per_mol": 0.0}
{"isomer": "C=CO[C@H](/C=C\\c1ccncc1)c1ccncc1", "relative_enthalpy_kcal_per_mol": 1.5}

C9H15NO (±0.5 kcal/mol)

{"isomer": "CC(C)(C)CC(=O)CCC#N", "relative_enthalpy_kcal_per_mol": 0.0}
{"isomer": "C=CCC(=O)N(C)CC1CC1", "relative_enthalpy_kcal_per_mol": 32.1}
{"isomer": "NCCC(=O)/C=C/CC1CC1", "relative_enthalpy_kcal_per_mol": 34.6}
{"isomer": "C#CCC(=O)N(C)CC(C)C", "relative_enthalpy_kcal_per_mol": 34.9}
{"isomer": "NCC/C=C/C(=O)CC1CC1", "relative_enthalpy_kcal_per_mol": 36.2}
{"isomer": "C=CCC(=O)/C=C/CN(C)C", "relative_enthalpy_kcal_per_mol": 41.1}

C15H17FN2OS2 (±0.3 kcal/mol)

{"isomer": "CS[C@]1(F)CCc2sncc2[C@@H]1C[C@H](O)c1cccnc1", "relative_enthalpy_kcal_per_mol": 0.0}
{"isomer": "CS[C@]1(F)CCc2sncc2[C@@H]1C[C@@H](O)c1cccnc1", "relative_enthalpy_kcal_per_mol": 0.9}
{"isomer": "CS[C@]1(F)CCc2sncc2[C@H]1C[C@@H](O)c1cccnc1", "relative_enthalpy_kcal_per_mol": 1.1}
{"isomer": "CS[C@]1(F)CCc2sncc2[C@H]1C[C@H](O)c1cccnc1", "relative_enthalpy_kcal_per_mol": 1.9}

C14H18O (±0.2 kcal/mol)

{"isomer": "O=C[C@H]1CCCC[C@@H]1Cc1ccccc1", "relative_enthalpy_kcal_per_mol": 0.0}
{"isomer": "O=C[C@H]1CCCC[C@H]1Cc1ccccc1", "relative_enthalpy_kcal_per_mol": 0.1}

C8H8N2O2 (±0.5 kcal/mol)

{"isomer": "CC(=O)c1ccnc(C(N)=O)c1", "relative_enthalpy_kcal_per_mol": 0.0}
{"isomer": "CC(=O)c1cc(C(N)=O)ccn1", "relative_enthalpy_kcal_per_mol": 3.0}
{"isomer": "CC(=O)Nc1cc(C=O)ccn1", "relative_enthalpy_kcal_per_mol": 7.6}
{"isomer": "CC(=O)Nc1ccnc(C=O)c1", "relative_enthalpy_kcal_per_mol": 10.4}
{"isomer": "O=[N+]([O-])c1ccnc(C2CC2)c1", "relative_enthalpy_kcal_per_mol": 97.8}
{"isomer": "O=[N+]([O-])c1cc(C2CC2)ccn1", "relative_enthalpy_kcal_per_mol": 99.7}

C9H15NO2 (±0.2 kcal/mol)

{"isomer": "CC(C)CC(=O)O/N=C/C1CC1", "relative_enthalpy_kcal_per_mol": 0.0}
{"isomer": "CC(C)CC(=O)O/N=C\\C1CC1", "relative_enthalpy_kcal_per_mol": 0.2}

C5H7FO3 (±0.19 kcal/mol)

{"isomer": "O=C(O)CCO/C=C/F", "relative_enthalpy_kcal_per_mol": 0.0}
{"isomer": "O=C(O)CCO/C=C\\F", "relative_enthalpy_kcal_per_mol": 0.1}

C9H16ClN5O3 (±0.3 kcal/mol)

{"isomer": "NC[C@]1(CNc2nnoc2O)CCC[C@]1(Cl)NO", "relative_enthalpy_kcal_per_mol": 0.0}
{"isomer": "NC[C@]1(CNc2nnoc2O)CCC[C@@]1(Cl)NO", "relative_enthalpy_kcal_per_mol": 2.6}